Electron affinities of radicals (calculated, isolated molecules, 298.15 K, ±0.5 kcal/mol):

radical	anion	electron affinity (kcal/mol)
[NH]C(=O)CC(=O)CS	[NH-]C(=O)CC(=O)CS	81.1
NC(=O)[CH]C(=O)CS	NC(=O)[CH-]C(=O)CS	71.8
NC(=O)CC(=O)[CH]S	NC(=O)CC(=O)[CH-]S	54.3
NC(=O)CC(=O)C[S]	NC(=O)CC(=O)C[S-]	65.5
N[CH]C(=O)CC=O	N[CH-]C(=O)CC=O	36.4
NCC(=O)[CH]C=O	NCC(=O)[CH-]C=O	69.8